Enthalpies of isomers, computed (gas phase, 298.15 K):

C12H12F2O3 (±0.7 kcal/mol)

{"isomer": "Cc1ccc(CC(=O)OC(=O)CC(F)F)cc1", "enthalpy_above_the_lowest_of_these_kcal_per_mol": 0.0}
{"isomer": "O=C(CCc1ccccc1)OC(=O)CC(F)F", "enthalpy_above_the_lowest_of_these_kcal_per_mol": 1.3}

C6H10BNO2 (±0.5 kcal/mol)

{"isomer": "N[C@H]1C=C[C@@H](B(O)O)C=C1", "enthalpy_above_the_lowest_of_these_kcal_per_mol": 0.0}
{"isomer": "C#CC/C(CB(O)O)=N\\C", "enthalpy_above_the_lowest_of_these_kcal_per_mol": 30.6}

C7H7NO2S (±0.5 kcal/mol)

{"isomer": "CSc1ccnc(C(=O)O)c1", "enthalpy_above_the_lowest_of_these_kcal_per_mol": 0.0}
{"isomer": "O=C(O)Cc1cccnc1S", "enthalpy_above_the_lowest_of_these_kcal_per_mol": 0.7}
{"isomer": "CSc1cncc(C(=O)O)c1", "enthalpy_above_the_lowest_of_these_kcal_per_mol": 4.1}
{"isomer": "CC(=O)Oc1cc(S)ccn1", "enthalpy_above_the_lowest_of_these_kcal_per_mol": 8.1}
{"isomer": "CC(=O)Oc1cncc(S)c1", "enthalpy_above_the_lowest_of_these_kcal_per_mol": 14.1}
{"isomer": "COC(=O)c1ccc(S)cn1", "enthalpy_above_the_lowest_of_these_kcal_per_mol": 14.1}
{"isomer": "O=C(O)[C@@H]1CN1c1cccs1", "enthalpy_above_the_lowest_of_these_kcal_per_mol": 38.1}
{"isomer": "O/N=C(\\S)c1cccc(O)c1", "enthalpy_above_the_lowest_of_these_kcal_per_mol": 44.8}
{"isomer": "O=[N+]([O-])c1cccc(CS)c1", "enthalpy_above_the_lowest_of_these_kcal_per_mol": 73.5}
{"isomer": "Cc1c(S)cccc1[N+](=O)[O-]", "enthalpy_above_the_lowest_of_these_kcal_per_mol": 74.0}
{"isomer": "O=CC[C@@H](N=O)c1cccs1", "enthalpy_above_the_lowest_of_these_kcal_per_mol": 77.4}
{"isomer": "C#C[C@@H](C=C)S/C=C\\[N+](=O)[O-]", "enthalpy_above_the_lowest_of_these_kcal_per_mol": 145.7}

C9H14ClF3N2O5S (±0.3 kcal/mol)

{"isomer": "CC(C)N1C[C@@](OC(F)(F)F)(C(=O)O)[C@@H](Cl)[C@@H]1S(N)(=O)=O", "enthalpy_above_the_lowest_of_these_kcal_per_mol": 0.0}
{"isomer": "CC(C)N1C[C@@](OC(F)(F)F)(C(=O)O)[C@H](Cl)[C@H]1S(N)(=O)=O", "enthalpy_above_the_lowest_of_these_kcal_per_mol": 1.7}
{"isomer": "CC(C)N1C[C@@](OC(F)(F)F)(C(=O)O)[C@@H](Cl)[C@H]1S(N)(=O)=O", "enthalpy_above_the_lowest_of_these_kcal_per_mol": 2.2}
{"isomer": "CC(C)N1C[C@@](OC(F)(F)F)(C(=O)O)[C@H](Cl)[C@@H]1S(N)(=O)=O", "enthalpy_above_the_lowest_of_these_kcal_per_mol": 4.2}

C7H13N (±0.18 kcal/mol)

{"isomer": "C=C(N)/C=C/C(C)C", "enthalpy_above_the_lowest_of_these_kcal_per_mol": 0.0}
{"isomer": "C=C(N)/C=C\\C(C)C", "enthalpy_above_the_lowest_of_these_kcal_per_mol": 3.3}

C9H14O3 (±0.2 kcal/mol)

{"isomer": "CC(C)(C)[C@@H]1C(=O)OC[C@H]1C=O", "enthalpy_above_the_lowest_of_these_kcal_per_mol": 0.0}
{"isomer": "CC(C)(C)[C@@H]1C(=O)OC[C@@H]1C=O", "enthalpy_above_the_lowest_of_these_kcal_per_mol": 2.3}

C11H20N4O3S (±0.3 kcal/mol)

{"isomer": "CCO[C@@H]1[C@@H](C)[C@H](N)CC[C@H]1S(=O)(=O)c1ncn[nH]1", "enthalpy_above_the_lowest_of_these_kcal_per_mol": 0.0}
{"isomer": "CCO[C@@H]1[C@H](C)[C@@H](N)CC[C@H]1S(=O)(=O)c1ncn[nH]1", "enthalpy_above_the_lowest_of_these_kcal_per_mol": 0.3}
{"isomer": "CCO[C@@H]1[C@@H](C)[C@@H](N)CC[C@H]1S(=O)(=O)c1ncn[nH]1", "enthalpy_above_the_lowest_of_these_kcal_per_mol": 1.2}
{"isomer": "CCO[C@@H]1[C@@H](C)[C@H](N)CC[C@@H]1S(=O)(=O)c1ncn[nH]1", "enthalpy_above_the_lowest_of_these_kcal_per_mol": 2.2}

C9H21N3O2S (±0.2 kcal/mol)

{"isomer": "C[C@@H]1C[C@@H](S(N)(=O)=O)CCC[C@@H]1N(C)N", "enthalpy_above_the_lowest_of_these_kcal_per_mol": 0.0}
{"isomer": "C[C@@H]1C[C@H](S(N)(=O)=O)CCC[C@H]1N(C)N", "enthalpy_above_the_lowest_of_these_kcal_per_mol": 0.7}
{"isomer": "C[C@@H]1C[C@@H](S(N)(=O)=O)CCC[C@H]1N(C)N", "enthalpy_above_the_lowest_of_these_kcal_per_mol": 1.3}
{"isomer": "C[C@@H]1C[C@H](S(N)(=O)=O)CCC[C@@H]1N(C)N", "enthalpy_above_the_lowest_of_these_kcal_per_mol": 1.9}